**Computed bond lengths and angles of NCOC(=O)/C=C/c1ccc(F)cc1 (gas phase, atoms numbered as in the SMILES, hydrogens last)**

bond: length (Å)
N1-C2: 1.416
C2-O3: 1.460
O3-C4: 1.342
C4=O5: 1.211
C4-C6: 1.475
C6=C7: 1.339
C7-C8: 1.461
C8:C9: 1.400
C9:C10: 1.385
C10:C11: 1.386
C11-F12: 1.341
C11:C13: 1.381
C13:C14: 1.389
C14:C8: 1.397

angle: value (degrees)
N1-C2-O3: 115.2
C2-O3-C4: 114.5
O3-C4-O5: 123.6
O3-C4-C6: 111.0
O5-C4-C6: 125.4
C4-C6-C7: 119.7
C6-C7-C8: 126.9
C7-C8-C9: 122.9
C7-C8-C14: 118.6
C9-C8-C14: 118.4
C8-C9-C10: 121.0
C9-C10-C11: 118.6
C10-C11-F12: 118.7
C10-C11-C13: 122.3